Geometry, computed (gas phase, Å, at the energy minimum)

**N[C@](O)(S)C[C@H]1CO1, C4H9NO2S**

Rotational constants (GHz): 2.881, 1.116, 1.021

17
N[C@](O)(S)C[C@H]1CO1 C4H9NO2S
H 1.83 -0.85 -2.31
C -0.21 -0.54 -1.11
H -0.45 1.99 2.12
H 0.81 1.32 -0.86
N -1.26 -1.28 -0.48
H -1.58 -0.13 -2.36
H -0.82 1.27 -0.18
H 1.66 -0.05 1.08
O -0.22 -0.13 2.03
H 0.96 1.29 3.08
C 0.28 1.20 2.24
O -0.62 -0.15 -2.40
C 0.69 0.43 1.07
H -1.20 -1.25 0.53
H -1.28 -2.24 -0.80
C 0.11 0.71 -0.29
S 1.29 -1.59 -1.34

**N[C@](O)(S)C[C@@H]1CO1, C4H9NO2S**

Rotational constants (GHz): 2.897, 1.162, 1.058

17
N[C@](O)(S)C[C@@H]1CO1 C4H9NO2S
C 0.84 -0.60 0.60
H -2.48 0.26 -1.51
H 1.95 1.13 1.81
N 0.82 -1.33 1.83
H -1.92 1.82 -2.31
C -1.67 0.95 -1.70
H 0.11 -2.06 1.77
O 1.05 -1.46 -0.49
H -1.28 -0.61 0.40
H 1.71 -1.79 1.95
H -0.66 0.74 1.34
S 2.28 0.55 0.64
C -0.55 1.02 -0.76
C -0.49 0.14 0.45
H 0.67 -1.05 -1.28
O -0.42 0.35 -2.03
H 0.02 1.94 -0.72

**C[Si](C)(CN)[C@]1(S(C)(=O)=O)CC[C@H](C=O)C[C@@H]1CCO, C13H27NO4SSi**

Rotational constants (GHz): 0.375, 0.259, 0.238

47
C[Si](C)(CN)[C@]1(S(C)(=O)=O)CC[C@H](C=O)C[C@@H]1CCO C13H27NO4SSi
H 2.22 0.07 -0.55
H -0.10 -0.59 -3.63
C 0.68 -3.03 -2.67
H -3.01 0.75 2.19
C 2.33 2.63 -0.39
O -0.17 3.26 -0.70
C 1.11 -1.71 -0.57
C -2.77 1.33 -0.89
H -0.59 1.41 -2.28
H 1.77 -1.45 3.32
C 0.21 0.67 -0.38
N -1.13 0.86 3.10
C 0.16 0.70 -1.94
O 0.58 -4.05 -2.04
H -2.16 2.24 1.81
C 1.31 -1.53 2.33
H 0.55 -3.04 -3.77
H 2.92 -0.48 1.47
Si -1.63 0.39 0.27
S 0.64 2.36 0.08
H -3.29 -1.33 0.53
H -3.78 1.30 -0.47
H 2.47 2.45 -1.45
H 2.99 2.02 0.22
C -2.23 -1.38 0.25
H 1.12 1.05 -2.31
C -2.02 1.16 1.96
H 0.22 -2.15 -0.12
C 1.83 -0.38 1.48
H 1.95 -2.35 -0.31
H -2.18 -1.85 -0.73
H 1.64 -2.49 1.92
H 1.62 0.56 1.99
H -1.60 1.09 3.96
O -0.09 -1.59 2.42
H 1.92 -1.35 -2.53
H -0.43 -0.76 2.83
H -1.71 -2.00 0.98
H -0.33 1.49 3.03
C 0.97 -1.67 -2.09
H -2.47 2.37 -1.01
H -2.82 0.86 -1.88
O 0.62 2.52 1.52
C -0.10 -0.68 -2.54
H -1.09 -1.04 -2.26
C 1.36 -0.31 0.01
H 2.49 3.69 -0.17

**C[Si](C)(CN)[C@]1(S(C)(=O)=O)CC[C@@H](C=O)C[C@@H]1CCO, C13H27NO4SSi**

Rotational constants (GHz): 0.386, 0.236, 0.197

47
C[Si](C)(CN)[C@]1(S(C)(=O)=O)CC[C@@H](C=O)C[C@@H]1CCO C13H27NO4SSi
H 2.01 0.57 2.50
H -2.85 -0.81 0.67
C 0.80 -0.52 -2.24
C -0.23 0.36 -2.97
C 0.43 -0.81 -0.78
N 0.48 1.94 3.62
C 0.27 0.63 -4.36
O 0.80 -3.77 -0.77
C -0.41 1.68 -2.21
H -1.82 0.94 -0.79
H 0.91 -1.46 -2.78
H 0.63 -1.92 2.00
S 1.62 1.43 0.32
C -0.84 1.42 -0.77
O 2.45 1.46 -0.85
C 2.53 0.52 1.55
O -0.28 0.25 -5.37
H 0.28 2.45 4.46
H 1.30 -1.28 -0.31
C -0.78 1.63 2.92
H -1.51 1.30 3.68
C 0.10 0.49 0.03
H -1.18 -3.88 -1.14
H -1.18 2.28 -2.71
H -3.04 -0.46 2.38
H -3.09 0.85 1.21
H 1.02 2.56 3.02
H -0.96 2.36 -0.24
H -0.96 -2.04 0.33
H -1.61 -1.45 -1.19
C -0.37 -3.18 -1.34
H -0.27 -3.11 -2.42
H 3.48 1.04 1.60
H 2.68 -0.50 1.21
H 1.56 -3.43 -1.23
H -0.80 -1.95 3.03
H 0.52 2.24 -2.24
Si -0.77 0.16 1.74
H 1.77 -0.02 -2.28
H -1.24 2.50 2.43
O 1.24 2.69 0.90
C -0.71 -1.84 -0.71
C -0.01 -1.31 2.63
H 0.58 -0.95 3.47
H -1.18 -0.16 -3.06
C -2.61 -0.10 1.45
H 1.21 1.21 -4.41

**C1CC[C@H]2[C@H]3NCCC[C@]23CC1, C11H19N**

Rotational constants (GHz): 1.759, 0.724, 0.640

31
C1CC[C@H]2[C@H]3NCCC[C@]23CC1 C11H19N
H 1.87 -0.70 -1.40
C -0.57 2.10 -0.19
H 0.75 3.79 -0.23
H 0.41 -2.76 1.72
H -0.78 -1.51 -2.24
H -0.67 2.04 -1.28
H -1.39 2.74 0.16
H 3.19 0.34 0.30
H 0.61 -2.37 -0.59
C -1.44 -2.08 1.08
C -1.21 -1.02 -1.37
C 0.59 -1.54 0.11
C -0.76 0.70 0.41
H -1.59 -3.10 -0.83
C 2.14 0.64 0.30
H 2.87 2.65 0.03
C 2.01 2.05 -0.27
C -1.85 -2.12 -0.43
H 1.82 0.64 1.35
H -1.83 0.50 0.49
H -1.95 -0.31 -1.72
H 0.78 2.88 1.27
C -0.15 -0.38 -0.49
C 1.37 -0.39 -0.48
H 2.03 2.00 -1.37
H -2.94 -2.06 -0.46
H -1.78 -3.01 1.54
N 0.02 -1.89 1.38
C 0.74 2.77 0.18
H -1.98 -1.27 1.57
H -0.36 0.66 1.42

**C1CC[C@H]2[C@H]3NCCC[C@@]23CC1, C11H19N**

Rotational constants (GHz): 1.687, 0.764, 0.666

31
C1CC[C@H]2[C@H]3NCCC[C@@]23CC1 C11H19N
H 0.82 -1.44 -1.75
H -0.56 -1.15 -2.79
H 1.46 0.81 -1.68
H 0.58 -0.19 2.95
H 1.53 0.89 0.94
C -1.10 -1.31 0.57
H 0.64 2.56 -0.16
C 1.13 -0.80 2.23
H -0.77 1.84 1.66
C -0.99 1.42 0.67
H 0.78 0.73 -3.29
C -0.93 -0.62 -0.75
H -0.11 -2.40 3.00
C 0.53 0.66 -2.23
H 2.16 -0.86 2.59
C -0.40 0.04 0.48
C -0.01 -0.76 -1.93
C 1.07 -0.09 0.88
H -2.08 1.37 0.57
H 0.33 -2.67 0.15
N -0.28 -2.43 0.92
H 1.64 -0.66 0.14
H 1.30 -2.97 2.14
C 0.52 -2.21 2.14
H -1.44 1.60 -2.19
H -1.87 -0.17 -1.05
C -0.42 1.83 -1.87
H -2.11 -1.36 0.94
C -0.40 2.34 -0.41
H -0.93 3.30 -0.38
H -0.11 2.68 -2.49